**Computed conformers (isolated molecules, atoms numbered as in the SMILES, hydrogens last, machine-learned potential, ±0.4 kJ/mol)**

**CCNC(=O)NCC**

conformer,shape,ΔE (kJ/mol)
1,C1-C2-N3-C4 -74°; C2-N3-C4-O5 -12°; N3-C4-N6-C7 171°; C4-N6-C7-C8 83°,0.00
2,C1-C2-N3-C4 75°; C2-N3-C4-O5 12°; N3-C4-N6-C7 -169°; C4-N6-C7-C8 -175°,0.12
3,C1-C2-N3-C4 174°; C2-N3-C4-O5 -11°; N3-C4-N6-C7 169°; C4-N6-C7-C8 174°,2.38
4,C1-C2-N3-C4 171°; C2-N3-C4-O5 -161°; N3-C4-N6-C7 168°; C4-N6-C7-C8 -77°,3.53
5,C1-C2-N3-C4 -89°; C2-N3-C4-O5 -172°; N3-C4-N6-C7 169°; C4-N6-C7-C8 -77°,5.85

**C=C[C@@H](C[C@@H](C=C)C(=C)C)C(C)=O**

conformer,shape,ΔE (kJ/mol)
1,C1-C2-C3-C4 123°; C2-C3-C4-C5 -178°; C3-C4-C5-C6 62°; C4-C5-C6-C7 -121°; C4-C5-C8-C9 -102°,0.00
2,C1-C2-C3-C4 -102°; C2-C3-C4-C5 -170°; C3-C4-C5-C6 65°; C4-C5-C6-C7 -120°; C4-C5-C8-C9 -103°,3.17
3,C1-C2-C3-C4 129°; C2-C3-C4-C5 -179°; C3-C4-C5-C6 67°; C4-C5-C6-C7 -112°; C4-C5-C8-C9 -16°,3.80
4,C1-C2-C3-C4 128°; C2-C3-C4-C5 -178°; C3-C4-C5-C6 70°; C4-C5-C6-C7 -110°; C4-C5-C8-C9 121°,5.92
5,C1-C2-C3-C4 -12°; C2-C3-C4-C5 -72°; C3-C4-C5-C6 178°; C4-C5-C6-C7 -118°; C4-C5-C8-C9 125°,7.39

**Cc1ccc(Cl)c(C(=O)CC(F)F)c1[Si](C)(C)CS/C=N/O**

conformer,shape,ΔE (kJ/mol)
1,C5-C7-C8-O9 107°; C7-C8-C10-C11 173°; C8-C10-C11-F12 -75°; C7-C14-Si15-C16 -18°; C14-Si15-C18-S19 45°,0.00
2,C5-C7-C8-O9 -72°; C7-C8-C10-C11 -85°; C8-C10-C11-F12 -171°; C7-C14-Si15-C16 -23°; C14-Si15-C18-S19 61°,0.83
3,C5-C7-C8-O9 95°; C7-C8-C10-C11 177°; C8-C10-C11-F12 -166°; C7-C14-Si15-C16 11°; C14-Si15-C18-S19 67°,3.02
4,C5-C7-C8-O9 -98°; C7-C8-C10-C11 -175°; C8-C10-C11-F12 -76°; C7-C14-Si15-C16 17°; C14-Si15-C18-S19 73°,4.16
5,C5-C7-C8-O9 -98°; C7-C8-C10-C11 -175°; C8-C10-C11-F12 -76°; C7-C14-Si15-C16 -111°; C14-Si15-C18-S19 -52°,4.88

**C#C[C@@H]1CC[C@H](SC)CC1**

conformer,shape,ΔE (kJ/mol)
1,C5-C6-S7-C8 72°; C2 on C3 equatorial; S7 on C6 axial,0.00
2,C5-C6-S7-C8 -41°; C2 on C3 equatorial; S7 on C6 axial,17.19
3,C5-C6-S7-C8 166°,20.39
4,C5-C6-S7-C8 73°,21.64
5,C5-C6-S7-C8 55°,22.30

**C#C[C@@H]1CC[C@@H](SC)CC1**

conformer,shape,ΔE (kJ/mol)
1,C5-C6-S7-C8 -169°; C2 on C3 equatorial; S7 on C6 equatorial,0.00
2,C5-C6-S7-C8 63°; C2 on C3 equatorial; S7 on C6 equatorial,2.46
3,C5-C6-S7-C8 -72°,22.69
4,C5-C6-S7-C8 -56°,24.84
5,C5-C6-S7-C8 -60°,26.23

**O=C(C1CCCCC1)[C@H]1CCO[C@H]2CCCCC[C@]23CCCC[C@@H]13**

conformer,shape,ΔE (kJ/mol)
1,O1-C2-C3-C4 46°; O1-C2-C9-C10 120°; C2 on C3 equatorial; C18 on C19 axial; C13 on C19 equatorial; C9 on C24 equatorial,0.00
2,O1-C2-C3-C4 -137°; O1-C2-C9-C10 -49°; C2 on C3 equatorial; C18 on C19 axial; C13 on C19 equatorial; C9 on C24 equatorial,5.65
3,O1-C2-C3-C4 -35°; O1-C2-C9-C10 -19°; C2 on C3 equatorial; C18 on C19 axial; C13 on C19 equatorial; C9 on C24 equatorial,6.25
4,O1-C2-C3-C4 -81°; O1-C2-C9-C10 -33°; C2 on C3 equatorial; C18 on C19 axial; C13 on C19 equatorial; C9 on C24 equatorial,12.25